Acidities, computed (gas phase, 298.15 K, ±2 kJ/mol):

O=C(O)CCC(=O)Br:

ion formed: atom | deprotonation enthalpy (kJ/mol)
O=C(Br)[CH-]CC(=O)O: C | 1394
O=C([O-])CCC(=O)Br: O | 1402
O=C(O)[CH-]CC(=O)Br: C | 1478

O=CC1COC(C(=O)O)C1:

O=CC1COC(C(=O)[O-])C1: O | 1398
O=C[C-]1COC(C(=O)O)C1: C | 1455
O=CC1CO[C-](C(=O)O)C1: C | 1523

C#CCC=NOC(C)=O:

C#CCC=NOC([CH2-])=O: C | 1524
[C-]#CCC=NOC(C)=O: C | 1545

NC(Cl)C(=O)NCCl:

NC(Cl)C(=O)[N-]CCl: N | 1415
N[C-](Cl)C(=O)NCCl: C | 1499

CP(C)OC(=O)C1Cc2c(C#N)ncnc21:

CP(C)OC(=O)[C-]1Cc2c(C#N)ncnc21: C | 1374